Relaxed molecules: calculated positions (Å); atoms in the order of the SMILES, hydrogens last

**C=C[C@@H](C#CC)O/C=C\OC(C)=O**

C3 [C@@H]: H17, C4, O7 clockwise seen from C2
C8=C9 Z: O7 and O10 on the same side

25
C=C[C@@H](C#CC)O/C=C\OC(C)=O
C -1.123 -3.379 0.739
C -0.105 -2.587 1.063
C 0.669 -1.731 0.095
C 0.173 -1.795 -1.281
C -0.244 -1.820 -2.412
C -0.734 -1.837 -3.786
O 0.733 -0.378 0.570
C -0.464 0.267 0.595
C -0.563 1.556 0.903
O 0.575 2.278 1.204
C 0.412 3.605 1.432
C 1.731 4.238 1.751
O -0.648 4.168 1.380
H -1.466 -3.456 -0.284
H -1.623 -3.973 1.490
H 0.236 -2.512 2.088
H 1.713 -2.045 0.109
H 0.097 -1.812 -4.489
H -1.367 -0.974 -3.974
H -1.317 -2.736 -3.977
H -1.351 -0.304 0.363
H -1.499 2.084 0.938
H 1.595 5.303 1.895
H 2.141 3.785 2.652
H 2.431 4.052 0.940

**CC(C)(C)CSSCC(N)=O**

26
CC(C)(C)CSSCC(N)=O
C -0.577 -0.535 -1.265
C -1.562 -0.487 -0.103
C -2.324 0.835 -0.121
C -2.551 -1.646 -0.226
C -0.841 -0.663 1.238
S 0.320 0.682 1.672
S 2.121 -0.249 1.842
C 2.782 -0.187 0.156
C 2.888 1.200 -0.455
N 3.331 2.181 0.371
O 2.647 1.375 -1.633
H 0.143 0.282 -1.222
H -1.113 -0.455 -2.212
H -0.032 -1.481 -1.272
H -3.034 0.889 0.707
H -2.882 0.936 -1.052
H -1.643 1.683 -0.046
H -3.095 -1.578 -1.168
H -2.034 -2.606 -0.203
H -3.278 -1.630 0.587
H -0.263 -1.587 1.256
H -1.573 -0.704 2.047
H 2.190 -0.800 -0.515
H 3.784 -0.617 0.234
H 3.311 3.118 0.016
H 3.285 2.041 1.365